**Vibrations, calculated (isolated molecules, harmonic)**

**CP(C)[C@@H]1CC[C@H](CF)C1=O, C8H14FOP**

Frequencies (harmonic, cm-1): 32, 48, 94, 133, 161, 177, 190, 207, 222, 232, 281, 300, 337, 382, 536, 566, 595, 638, 692, 719, 732, 829, 845, 858, 879, 904, 936, 954, 971, 979, 1031, 1059, 1080, 1127, 1161, 1185, 1191, 1224, 1257, 1277, 1298, 1318, 1329, 1334, 1345, 1374, 1424, 1465, 1465, 1475, 1481, 1498, 1510, 1523, 1776, 3024, 3026, 3029, 3045, 3054, 3058, 3063, 3103, 3114, 3115, 3127, 3129, 3131, 3144
Zero-point energy: 131.2 kcal/mol
Entropy at 298.15 K (vibrations below 60 cm^-1 counted as 60): 463.2 J/(mol K)
Rotational constants (GHz): 1.689, 0.577, 0.506

**CP(C)[C@@H]1CC[C@@H](N)C1=O, C7H14NOP**

Frequencies (harmonic, cm-1): 46, 72, 147, 155, 198, 211, 221, 228, 245, 291, 304, 325, 378, 477, 543, 574, 676, 697, 726, 733, 807, 830, 844, 872, 902, 919, 937, 970, 985, 1000, 1080, 1109, 1129, 1174, 1198, 1209, 1230, 1284, 1314, 1316, 1331, 1341, 1361, 1402, 1464, 1471, 1480, 1485, 1499, 1510, 1646, 1782, 2930, 3026, 3035, 3037, 3054, 3057, 3114, 3115, 3121, 3123, 3123, 3135, 3499, 3602
Zero-point energy: 128.8 kcal/mol
Entropy at 298.15 K (vibrations below 60 cm^-1 counted as 60): 439.3 J/(mol K)
Rotational constants (GHz): 1.901, 0.823, 0.710

**CP(C)[C@@H]1CC[C@H](N)C1=O, C7H14NOP**

Frequencies (harmonic, cm-1): 43, 53, 139, 166, 186, 205, 223, 230, 237, 271, 282, 308, 374, 496, 560, 603, 638, 692, 719, 731, 809, 833, 868, 882, 907, 919, 945, 970, 986, 1026, 1043, 1087, 1132, 1177, 1203, 1211, 1261, 1280, 1317, 1319, 1332, 1340, 1350, 1414, 1464, 1466, 1475, 1481, 1498, 1509, 1665, 1782, 3002, 3026, 3029, 3043, 3049, 3060, 3104, 3114, 3114, 3125, 3131, 3149, 3486, 3569
Zero-point energy: 128.8 kcal/mol
Entropy at 298.15 K (vibrations below 60 cm^-1 counted as 60): 442.8 J/(mol K)
Rotational constants (GHz): 1.873, 0.843, 0.677

**CP(C)[C@@H]1CC[C@@H](S(C)(=O)=O)C1=O, C8H15O3PS**

Frequencies (harmonic, cm-1): 38, 47, 69, 108, 130, 184, 188, 191, 216, 221, 244, 253, 280, 300, 313, 325, 357, 454, 494, 508, 608, 629, 640, 656, 692, 724, 782, 783, 833, 850, 874, 888, 920, 925, 974, 978, 984, 1017, 1043, 1070, 1121, 1156, 1174, 1195, 1210, 1238, 1274, 1284, 1318, 1333, 1345, 1355, 1358, 1371, 1455, 1464, 1466, 1472, 1481, 1486, 1500, 1513, 1763, 3027, 3031, 3064, 3070, 3074, 3088, 3096, 3112, 3117, 3124, 3127, 3128, 3133, 3169, 3188
Zero-point energy: 142.5 kcal/mol
Entropy at 298.15 K (vibrations below 60 cm^-1 counted as 60): 505.8 J/(mol K)
Rotational constants (GHz): 1.342, 0.398, 0.369

**CP(C)[C@@H]1CC[C@@H]([Si](C)(C)C)C1=O, C10H21OPSi**

Frequencies (harmonic, cm-1): 23, 40, 61, 93, 120, 144, 151, 163, 166, 184, 194, 200, 213, 216, 221, 240, 252, 255, 307, 314, 334, 456, 578, 602, 623, 647, 662, 681, 686, 700, 706, 722, 731, 772, 791, 832, 848, 856, 864, 875, 883, 892, 921, 927, 974, 1014, 1023, 1063, 1083, 1132, 1192, 1201, 1216, 1265, 1277, 1288, 1290, 1296, 1316, 1330, 1340, 1348, 1455, 1459, 1461, 1463, 1468, 1471, 1472, 1477, 1480, 1487, 1502, 1520, 1743, 3024, 3027, 3028, 3029, 3030, 3041, 3051, 3054, 3079, 3088, 3105, 3106, 3107, 3109, 3110, 3113, 3114, 3122, 3127, 3128, 3131
Zero-point energy: 181.5 kcal/mol
Entropy at 298.15 K (vibrations below 60 cm^-1 counted as 60): 559.5 J/(mol K)
Rotational constants (GHz): 1.183, 0.371, 0.347

**CP(C)[C@@H]1CC[C@H]([Si](C)(C)C)C1=O, C10H21OPSi**

Frequencies (harmonic, cm-1): 35, 40, 50, 109, 115, 141, 153, 166, 170, 173, 179, 183, 192, 203, 212, 227, 234, 249, 279, 304, 329, 458, 513, 589, 621, 646, 679, 682, 696, 702, 707, 730, 737, 765, 799, 827, 848, 862, 866, 878, 880, 899, 928, 938, 966, 968, 1030, 1065, 1110, 1122, 1175, 1188, 1231, 1259, 1287, 1288, 1295, 1296, 1317, 1332, 1340, 1353, 1454, 1458, 1462, 1463, 1464, 1467, 1471, 1474, 1478, 1479, 1495, 1507, 1758, 3014, 3025, 3026, 3026, 3027, 3029, 3038, 3042, 3061, 3092, 3107, 3108, 3109, 3110, 3111, 3113, 3114, 3114, 3123, 3129, 3139
Zero-point energy: 181.1 kcal/mol
Entropy at 298.15 K (vibrations below 60 cm^-1 counted as 60): 564.4 J/(mol K)
Rotational constants (GHz): 1.042, 0.398, 0.369